## Enthalpies of isomers (calculated, isolated molecules, 298.15 K)

### C12H11ClO3 (±1.1 kJ/mol)

isomer	enthalpy above the lowest of these (kJ/mol)
O=C1OC[C@H](c2ccc(Cl)cc2)[C@@H]1[C@@H]1CO1	1.7
O=C1OC[C@H](c2ccc(Cl)cc2)[C@H]1[C@@H]1CO1	1.5
O=C1OC[C@H](c2ccc(Cl)cc2)[C@@H]1[C@H]1CO1	1.3
O=C1OC[C@H](c2ccc(Cl)cc2)[C@H]1[C@H]1CO1	0.0

### C12H13N5O3S (±4 kJ/mol)

isomer	enthalpy above the lowest of these (kJ/mol)
O=S(=O)(Nc1cnc2nocc2c1)[C@H]1C[C@@H]1/N=N/C1CC1	246.7
CC(=O)c1nnnn1/C(=C\S(C)(=O)=O)Cc1cccnc1	0.0

### C6H5BrN4OS (±2 kJ/mol)

isomer	enthalpy above the lowest of these (kJ/mol)
C[C@H](c1cnon1)c1nnsc1Br	149.5
CN(c1ncsn1)c1cc(Br)no1	0.0